Conformers of O=S(=O)(c1ccccc1)[C@H]1CCC[C@@H]2CC[C@H]21, calculated (isolated molecules, atoms numbered as in the SMILES, hydrogens last, machine-learned potential, ±0.4 kJ/mol):

conformer: shape, energy above the lowest (kJ/mol)
1: O1-S2-C4-C5 147°; O1-S2-C10-C11 175°; S2 on C10 axial; C15 on C14 equatorial; C16 on C17 equatorial, 0.00
2: O1-S2-C4-C5 -4°; O1-S2-C10-C11 -75°; S2 on C10 axial; C15 on C14 equatorial; C16 on C17 equatorial, 2.29
3: O1-S2-C4-C5 151°; O1-S2-C10-C11 55°; S2 on C10 axial; C15 on C14 equatorial; C16 on C17 equatorial, 8.60
4: O1-S2-C4-C5 -161°; O1-S2-C10-C11 -56°, 8.67
5: O1-S2-C4-C5 -132°; O1-S2-C10-C11 58°, 10.95